# Geometry (calculated, gas phase, Å, at the energy minimum)

32
C11H20O
C 0.527 -0.739 2.908
H -1.461 1.437 -1.454
C 1.286 0.974 -1.586
H -2.028 0.113 2.888
C -1.444 0.490 2.047
C 0.245 0.418 -0.675
H -1.861 -0.101 -0.676
H -0.067 -1.115 3.741
C -1.128 0.409 -1.303
H 1.606 2.909 -2.654
H -0.907 -1.922 -3.576
H 3.441 1.481 -1.650
H 1.590 0.094 0.846
H 0.053 -1.810 -2.082
H -1.000 1.441 2.340
H 1.315 -1.464 2.697
C 2.536 1.624 -1.079
C -0.981 -1.865 1.301
C 0.544 0.014 0.567
C -0.352 -0.519 1.674
H 1.371 0.458 -2.533
H -1.672 -1.780 0.465
H -1.534 -2.264 2.153
H 0.998 0.194 3.219
H -2.127 0.679 1.221
O -1.122 -0.173 -2.596
C -0.905 -1.565 -2.550
H 2.681 1.697 -0.012
H -1.701 -2.069 -1.993
H -0.211 -2.586 1.028
H 0.861 3.067 -0.995
C 1.446 2.471 -1.680

Structure: COC/C(=C\C(C)(C)C)C1CC1

23
C8H12F2O
H 1.857 1.103 0.435
C 0.207 -0.156 0.144
C 0.272 -0.087 -1.353
C -1.794 -0.593 1.785
H 0.321 -1.112 -1.751
H -2.482 0.359 -0.085
C 1.141 0.427 2.382
C 1.094 0.494 0.900
H 0.517 1.255 -3.577
C -0.900 -1.014 0.652
H 1.483 -0.236 -3.653
H 0.564 -0.383 2.818
C 1.410 0.754 -3.193
H -0.661 0.351 -1.732
O 1.375 0.661 -1.788
H -3.034 -1.369 0.104
H -2.134 -1.361 2.463
C -2.328 -0.602 0.384
H -1.615 0.370 2.237
F 2.434 0.284 2.788
F 0.697 1.599 2.931
H -0.713 -2.078 0.568
H 2.288 1.336 -3.456

Structure: COC/C(=C/C(F)F)C1CC1

23
C8H12F2O
H -1.141 1.825 -0.257
H -2.254 -0.917 -0.261
O -1.489 0.389 -1.692
C 0.108 0.071 1.362
H 2.442 -2.496 -0.508
F 0.055 1.542 3.167
H 0.095 1.605 -1.501
H -1.293 1.711 1.721
H 2.898 -0.515 -2.010
H 0.680 -0.666 1.912
H 2.822 0.579 -0.551
H -3.137 0.613 -0.454
C -2.580 -0.166 -0.985
C -0.729 0.936 2.230
C 1.075 -0.774 -0.749
H 2.410 -1.376 0.923
C 2.493 -0.333 -1.027
C -0.595 1.081 -0.841
F -1.620 0.165 2.921
H 0.578 -1.259 -1.578
C 0.189 0.129 0.029
H -3.229 -0.631 -1.720
C 2.223 -1.510 -0.131

Structure: COC/C(=C\C(F)F)C1CC1